**Computed electron affinities of radicals (gas phase, 298.15 K, ±2 kJ/mol)**

radical	anion	electron affinity (kJ/mol)
CC(C)C1=C[N]C(C(C)C)=N1	CC(C)c1c[n-]c(C(C)C)n1	236
NCCC=Cc1cccc([S])c1	NCCC=Cc1cccc([S-])c1	236